Geometry, computed (isolated molecules, Å, at the energy minimum):

**NC(=O)c1cnc(Cc2ccccc2)nc1, C12H11N3O**

27
C12H11N3O
N 1.2118 -4.0499 2.2957
C 1.6863 -2.8051 2.5883
O 2.6787 -2.6270 3.2670
C 0.8956 -1.6593 2.0538
C -0.4255 -1.7308 1.6334
N -1.0903 -0.6720 1.1728
C -0.4157 0.4810 1.1315
C -1.1247 1.6662 0.5417
C -0.8911 1.7129 -0.9504
C 0.2515 2.3231 -1.4662
C 0.4881 2.3322 -2.8361
C -0.4150 1.7281 -3.7046
C -1.5546 1.1146 -3.1965
C -1.7893 1.1055 -1.8258
N 0.8499 0.6679 1.5302
C 1.4895 -0.4016 1.9919
H 1.8050 -4.8176 2.5565
H 0.5899 -4.1882 1.5218
H -0.9881 -2.6556 1.6876
H -2.1887 1.5754 0.7489
H -0.7379 2.5693 1.0089
H 0.9570 2.7862 -0.7890
H 1.3751 2.8121 -3.2251
H -0.2328 1.7378 -4.7699
H -2.2612 0.6448 -3.8663
H -2.6729 0.6230 -1.4290
H 2.5095 -0.2728 2.3288

Rotational constants (GHz): 1.261, 0.248, 0.245

**OB(O)[C@@H]1CO[C@@H]2CC[C@H]21, C6H11BO3**

21
C6H11BO3
O -2.3095 -2.1899 -0.9017
B -0.9986 -1.8598 -0.6898
O -0.1517 -2.8560 -0.3105
C -0.4333 -0.3968 -0.8098
C 0.9752 -0.3018 -1.5168
O 1.8052 0.6958 -0.8451
C 0.9014 1.3137 0.0365
C 1.0036 1.8200 1.4907
C -0.4492 1.2265 1.6262
C -0.0017 0.2328 0.5159
H -2.8461 -1.4439 -1.1665
H -0.6040 -3.6975 -0.2226
H -1.1335 0.2709 -1.3193
H 1.5063 -1.2491 -1.4577
H 0.8621 -0.0138 -2.5616
H 0.3117 2.0651 -0.5081
H 1.1458 2.8842 1.6558
H 1.7073 1.2405 2.0841
H -1.1984 1.9411 1.2900
H -0.7346 0.8098 2.5869
H 0.6420 -0.4918 1.0235

Rotational constants (GHz): 2.336, 0.903, 0.763

**OB(O)[C@@H]1CO[C@H]2CC[C@@H]21, C6H11BO3**

21
C6H11BO3
O 0.2531 1.0235 2.7800
B -0.5836 0.6867 1.7618
O -1.6174 1.5384 1.4809
C -0.3641 -0.6583 0.9667
C 1.0985 -1.2605 1.0627
O 1.7870 -1.0724 -0.2114
C 0.9749 -0.1197 -0.8474
C 0.5689 0.1248 -2.3129
C -0.8375 0.4667 -1.6933
C -0.4299 -0.5196 -0.5518
H -0.0059 1.8494 3.1953
H -2.1403 1.2442 0.7342
H -1.0760 -1.3947 1.3514
H 1.0815 -2.3311 1.2537
H 1.6670 -0.7626 1.8460
H 1.1673 0.8735 -0.4124
H 1.0896 0.8972 -2.8711
H 0.5167 -0.7974 -2.8875
H -1.7164 0.2182 -2.2805
H -0.8778 1.5083 -1.3778
H -0.5556 -1.5145 -0.9865

Rotational constants (GHz): 2.031, 1.143, 0.848

**COC/N=C\C=C/C(F)F, C6H9F2NO**

19
C6H9F2NO
C -0.8782 -0.5263 -3.5303
O 0.4288 -0.6254 -2.9997
C 0.4294 -0.7036 -1.6086
N -0.0380 0.5371 -1.0196
C 0.0236 0.6981 0.2443
C 0.5257 -0.2706 1.2238
C 0.5413 -0.0949 2.5515
C 0.0536 1.1086 3.2807
F 1.0606 1.6024 4.0495
F -0.9436 0.7412 4.1301
H -1.3752 0.3794 -3.1828
H -1.4765 -1.3974 -3.2441
H -0.7788 -0.4987 -4.6105
H -0.2150 -1.5295 -1.2756
H 1.4617 -0.9112 -1.3255
H -0.3368 1.6516 0.6175
H 0.9098 -1.2061 0.8406
H 0.9262 -0.8710 3.2005
H -0.3187 1.9164 2.6582

Rotational constants (GHz): 4.629, 0.394, 0.387